## Geometry, computed (gas phase, Å, at the energy minimum)

39
C12H17FN4O4S
C 0.8787 -0.6699 0.9015
H -2.9273 -2.1020 -1.0660
H 0.6953 -2.3299 -2.1097
H 1.2203 -2.9358 -0.5397
H 1.0896 3.1504 0.1091
N 4.0607 2.0338 -0.6483
O -2.5892 2.0622 -0.6864
N 1.4769 0.4999 1.3868
H -4.9144 -0.0062 -1.5105
S -2.8621 0.8246 -1.3501
C 2.2850 1.3046 0.5388
H -0.1242 1.1482 -0.8037
O 0.4052 -1.5056 1.6421
C -0.8953 -2.7129 -0.7674
C 3.5993 1.0452 0.1065
H 1.7538 -0.4986 -1.0383
C -1.6713 -0.3607 -0.7642
C 1.4255 0.9193 2.7519
O -2.9084 0.7404 -2.7762
F -1.0716 -3.9457 -1.3946
C -1.9286 -1.7533 -1.3244
H -0.2141 0.1485 -2.2483
C 0.4924 0.2272 3.7009
H -1.8425 -1.7252 -2.4122
C 0.5269 -2.2561 -1.0328
H -1.0534 -2.8727 0.2967
N -4.2844 0.2469 -0.7632
C 0.8020 -0.8105 -0.6119
N 3.0549 2.9249 -0.6806
H -1.7896 -0.3533 0.3228
C -0.2817 0.1325 -1.1587
H -4.6963 0.8927 -0.1055
C 1.9698 2.5387 0.0174
O 2.1071 1.8552 3.0897
H 0.8616 -0.7653 3.9420
H 0.4489 0.8423 4.5938
H -0.4962 0.0996 3.2689
H 3.1807 3.7802 -1.1890
H 4.2156 0.1864 0.3127

Structure: CC(=O)N(C(=O)[C@H]1C[C@H](F)C[C@H](S(N)(=O)=O)C1)c1cn[nH]c1